Bond strengths, calculated (isolated molecules, 298.15 K, machine-learned potential, ±2 kJ/mol)

**C=CN1CCC(N)C1N**

bond	radicals formed	bond dissociation enthalpy (kJ/mol)
C-N	C=CN1[CH]C(N)CC1 + amino radical, [NH2]	338.0
C-N	C=CN1CC[CH]C1N + amino radical, [NH2]	361.7
C-H	C=CN1CCC(N)[C]1N + hydrogen atom, [H]	375.2
C-H	C=CN1[CH]CC(N)C1N + hydrogen atom, [H]	377.1
C-H	C=CN1CC[C](N)C1N + hydrogen atom, [H]	380.1
C-N	vinyl radical, [CH]=C + NC1CC[N]C1N	402.0
C-H	C=CN1C[CH]C(N)C1N + hydrogen atom, [H]	417.0
N-H	C=CN1CCC([NH])C1N + hydrogen atom, [H]	421.1
N-H	C=CN1CCC(N)C1[NH] + hydrogen atom, [H]	424.6
C-H	C=[C]N1CCC(N)C1N + hydrogen atom, [H]	443.8
C-H	[CH]=CN1CCC(N)C1N + hydrogen atom, [H]	471.3

**O=CCNC(=O)CC(=O)O**

bond	radicals formed	bond dissociation enthalpy (kJ/mol)
C-C	formyl radical, [CH]=O + [CH2]NC(=O)CC(=O)O	325.0
C-H	O=C[CH]NC(=O)CC(=O)O + hydrogen atom, [H]	337.2
C-C	O=[C]NCC=O + [CH2]C(=O)O	352.2
C-C	[CH2]C(=O)NCC=O + O=[C]O	370.0
C-H	O=[C]CNC(=O)CC(=O)O + hydrogen atom, [H]	377.3
C-N	[CH2]C=O + [NH]C(=O)CC(=O)O	381.8
C-H	O=CCNC(=O)[CH]C(=O)O + hydrogen atom, [H]	386.2
C-N	[NH]CC=O + O=[C]CC(=O)O	418.9
C-O	O=[C]CC(=O)NCC=O + hydroxyl radical, [OH]	460.6
O-H	[O]C(=O)CC(=O)NCC=O + hydrogen atom, [H]	466.1
N-H	O=CC[N]C(=O)CC(=O)O + hydrogen atom, [H]	471.7

**CN(C)CN=CCCN**

bond	radicals formed	bond dissociation enthalpy (kJ/mol)
C-N	[CH2]N(C)C + [N]=CCCN	285.8
C-N	C[N]C + [CH2]N=CCCN	290.5
C-C	[CH2]C=NCN(C)C + [CH2]N	300.7
C-H	CN(C)[CH]N=CCCN + hydrogen atom, [H]	325.4
C-N	methyl radical, [CH3] + C[N]CN=CCCN	332.6
C-N	[CH2]CC=NCN(C)C + amino radical, [NH2]	360.3
C-H	CN(C)CN=C[CH]CN + hydrogen atom, [H]	373.1
C-C	[CH]=NCN(C)C + [CH2]CN	378.3
C-H	CN(C)CN=CC[CH]N + hydrogen atom, [H]	384.7
C-H	[CH2]N(C)CN=CCCN + hydrogen atom, [H]	390.8
C-H	CN(C)CN=[C]CCN + hydrogen atom, [H]	399.6
N-H	CN(C)CN=CCC[NH] + hydrogen atom, [H]	419.9

**CSC(C)CCl**

bond	radicals formed	bond dissociation enthalpy (kJ/mol)
C-S	C[S] + C[CH]CCl	296.5
C-S	methyl radical, [CH3] + CC([S])CCl	310.6
C-C	CS[CH]CCl + methyl radical, [CH3]	341.7
C-C	C[CH]SC + [CH2]Cl	342.3
C-Cl	[CH2]C(C)SC + chlorine atom, [Cl]	352.6
C-H	CS[C](C)CCl + hydrogen atom, [H]	381.5
C-H	[CH2]SC(C)CCl + hydrogen atom, [H]	391.5
C-H	CSC(C)[CH]Cl + hydrogen atom, [H]	409.0
C-H	[CH2]C(CCl)SC + hydrogen atom, [H]	425.8

**NC1=CC1CCl**

bond	radicals formed	bond dissociation enthalpy (kJ/mol)
C-Cl	[CH2]C1C=C1N + chlorine atom, [Cl]	346.5
C-C	NC1=C[CH]1 + [CH2]Cl	361.3
N-H	[NH]C1=CC1CCl + hydrogen atom, [H]	378.1
C-H	NC1=C[C]1CCl + hydrogen atom, [H]	390.3
C-H	NC1=CC1[CH]Cl + hydrogen atom, [H]	399.7
C-N	amino radical, [NH2] + ClCC1[C]=C1	433.8
C-H	NC1=[C]C1CCl + hydrogen atom, [H]	465.2

**CN(C)c1nccc(C(C)(C)C)n1**

bond	radicals formed	bond dissociation enthalpy (kJ/mol)
C-C	C[C](C)c1ccnc(N(C)C)n1 + methyl radical, [CH3]	322.8
C-N	methyl radical, [CH3] + C[N]c1nccc(C(C)(C)C)n1	346.2
C-H	[CH2]N(C)c1nccc(C(C)(C)C)n1 + hydrogen atom, [H]	380.8
C-C	CN(C)c1n[c]ccn1 + tert-butyl radical, C[C](C)C	398.6
C-N	C[N]C + CC(C)(C)c1ccn[c]n1	427.6
C-H	[CH2]C(C)(C)c1ccnc(N(C)C)n1 + hydrogen atom, [H]	429.1
C-H	CN(C)c1n[c]cc(C(C)(C)C)n1 + hydrogen atom, [H]	441.7
C-H	CN(C)c1nc[c]c(C(C)(C)C)n1 + hydrogen atom, [H]	479.2

**C#Cc1cc(C(N)=O)cc(C(=O)O)c1**

bond	radicals formed	bond dissociation enthalpy (kJ/mol)
C-N	C#Cc1cc([C]=O)cc(C(=O)O)c1 + amino radical, [NH2]	415.0
C-C	C#Cc1c[c]cc(C(=O)O)c1 + N[C]=O	421.4
C-C	C#Cc1c[c]cc(C(N)=O)c1 + O=[C]O	446.2
C-O	C#Cc1cc([C]=O)cc(C(N)=O)c1 + hydroxyl radical, [OH]	460.8
O-H	C#Cc1cc(C(N)=O)cc(C([O])=O)c1 + hydrogen atom, [H]	461.8
N-H	C#Cc1cc(C([NH])=O)cc(C(=O)O)c1 + hydrogen atom, [H]	465.6
C-H	C#Cc1cc(C(N)=O)[c]c(C(=O)O)c1 + hydrogen atom, [H]	470.8
C-H	C#Cc1[c]c(C(N)=O)cc(C(=O)O)c1 + hydrogen atom, [H]	471.7
C-H	C#Cc1[c]c(C(=O)O)cc(C(N)=O)c1 + hydrogen atom, [H]	482.9
C-H	[C]#Cc1cc(C(N)=O)cc(C(=O)O)c1 + hydrogen atom, [H]	552.9
C-C	[C]#C + NC(=O)c1c[c]cc(C(=O)O)c1	583.1